**Computed tautomers (isolated molecules, 298.15 K, from a machine-learned potential, ±0.6 kcal/mol)**

tautomer A: tautomer B; ΔH (A to B) (kcal/mol); ΔG (A to B) (kcal/mol); B at equilibrium (%)
NC(=O)c1csc(C=O)n1: N=C(O)c1csc(C=O)n1; 12.7; 13.1; <1
NC(=O)c1csc(Cc2ccccc2)n1: N=C(O)c1csc(Cc2ccccc2)n1; 12.5; 13.0; <1
NC(=O)c1csc(Cc2ccccc2)n1: N=C(O)C1=CSC(=Cc2ccccc2)N1; 32.3; 32.5; <1
NC(=O)c1csc(Cc2ccccc2)n1: NC(=O)C1=CSC(=Cc2ccccc2)N1; 19.4; 19.1; <1
NC(=O)c1csc(Cl)n1: N=C(O)c1csc(Cl)n1; 12.8; 13.2; <1
NC(=O)c1csc([N+](=O)[O-])n1: N=C(O)c1csc([N+](=O)[O-])n1; 13.1; 13.4; <1